Computed electron affinities of radicals (isolated molecules, 298.15 K, from a machine-learned potential, ±0.5 kcal/mol)

radical                     anion                        electron affinity (kcal/mol)
COC1[CH]C(=O)N(C(C)(C)C)C1  COC1[CH-]C(=O)N(C(C)(C)C)C1  44.8
COC1[CH]C(=O)N(C(=O)O)C1    COC1[CH-]C(=O)N(C(=O)O)C1    67.8
COC1CC(=O)N(C([O])=O)C1     COC1CC(=O)N(C(=O)[O-])C1     88.0